Bonds broken and formed (calculated, gas phase, 298.15 K, bond dissociation enthalpies in kJ/mol, ±2 kJ/mol):

COc1csc(C(=O)O)n1 + methane, C → methanol, CO + COc1csc(C=O)n1: ΔH 125.2 kJ/mol
  broken: O-C in COc1csc(C(=O)O)n1 458.0, C-H in methane, C 438.0
  formed: O-C in methanol, CO 384.1, C-H in COc1csc(C=O)n1 386.7

COC(CC(F)(F)F)=NCC(F)(F)F + water, O → OC(CC(F)(F)F)=NCC(F)(F)F + methanol, CO: ΔH 21.6 kJ/mol
  broken: C-O in COC(CC(F)(F)F)=NCC(F)(F)F 408.5, O-H in water, O 496.4
  formed: C-O in OC(CC(F)(F)F)=NCC(F)(F)F 445.2, O-H in methanol, CO 438.1

OB(O)c1ccc(CF)cc1 + hydrogen, [H][H] → Cc1ccc(B(O)O)cc1 + hydrogen fluoride, F: ΔH -96.8 kJ/mol
  broken: C-F in OB(O)c1ccc(CF)cc1 411.2, H-H in hydrogen, [H][H] 435.4
  formed: C-H in Cc1ccc(B(O)O)cc1 373.1, F-H in hydrogen fluoride, F 570.3